Proton affinities, calculated (isolated molecules, 298.15 K, machine-learned potential, ±0.5 kcal/mol)

CC=CCN:

| ion formed | atom | proton affinity (kcal/mol) |
| --- | --- | --- |
| CC=CC[NH3+] | N | 220.5 |

CCC#Cc1cc[nH]n1:

| ion formed | atom | proton affinity (kcal/mol) |
| --- | --- | --- |
| CCC#Cc1cc[nH][nH+]1 | N | 218.8 |

CS(=O)(=O)C1CCCC(C(N)=O)N1:

| ion formed | atom | proton affinity (kcal/mol) |
| --- | --- | --- |
| CS(=O)(=O)C1CCCC(C(N)=O)[NH2+]1 | N | 221.8 |

COc1nc2ccc(N(C)C)cc2[nH]1:

| ion formed | atom | proton affinity (kcal/mol) |
| --- | --- | --- |
| COc1[nH]c2cc(N(C)C)ccc2[nH+]1 | N | 233.7 |
| COc1nc2ccc([NH+](C)C)cc2[nH]1 | N | 231.1 |
| C[OH+]c1nc2ccc(N(C)C)cc2[nH]1 | O | 180.9 |

NC(CO)C(=O)NCBr:

| ion formed | atom | proton affinity (kcal/mol) |
| --- | --- | --- |
| [NH3+]C(CO)C(=O)NCBr | N | 217.9 |
| NC(CO)C(=[OH+])NCBr | O | 215.7 |

C#Cc1cccc(NC(=O)CC#N)c1:

| ion formed | atom | proton affinity (kcal/mol) |
| --- | --- | --- |
| C#Cc1cccc(NC(=[OH+])CC#N)c1 | O | 199.3 |
| C#Cc1cccc(NC(=O)CC#[NH+])c1 | N | 187.1 |

CSN1CCN(O)CC1:

| ion formed | atom | proton affinity (kcal/mol) |
| --- | --- | --- |
| CS[NH+]1CCN(O)CC1 | N | 219.6 |
| CSN1CC[NH+](O)CC1 | N | 215.9 |
| C[SH+]N1CCN(O)CC1 | S | 203.6 |

COC(=O)CC(=O)CC(C)(C)C:

| ion formed | atom | proton affinity (kcal/mol) |
| --- | --- | --- |
| COC(=O)CC(=[OH+])CC(C)(C)C | O | 213.1 |
| COC(=[OH+])CC(=O)CC(C)(C)C | O | 213.0 |

CSCC=CCl:

| ion formed | atom | proton affinity (kcal/mol) |
| --- | --- | --- |
| C[SH+]CC=CCl | S | 200.5 |

CP(C)n1ccnc1:

| ion formed | atom | proton affinity (kcal/mol) |
| --- | --- | --- |
| CP(C)n1cc[nH+]c1 | N | 232.4 |
| C[PH+](C)n1ccnc1 | P | 212.7 |

COC(=O)C(O)C(O)C=O:

| ion formed | atom | proton affinity (kcal/mol) |
| --- | --- | --- |
| COC(=[OH+])C(O)C(O)C=O | O | 201.2 |
| COC(=O)C([OH2+])C(O)C=O | O | 191.6 |